# Conformers (computed, isolated molecules, atoms numbered as in the SMILES, hydrogens last, ±0.4 kJ/mol)

## O=C(N[C@H]1CCS[C@H]2CCCC[C@H]12)N1CCCOC1

conformer,shape,energy above the lowest (kJ/mol)
1,O1-C2-N3-C4 -10°; C2-N3-C4-C5 138°; O1-C2-N14-C15 1°; N3 on C4 equatorial; C9 on C8 equatorial; C12 on C13 equatorial; S7 on C8 equatorial; C4 on C13 equatorial,0.0
2,O1-C2-N3-C4 7°; C2-N3-C4-C5 -69°; O1-C2-N14-C15 6°; N3 on C4 equatorial; C9 on C8 equatorial; C12 on C13 equatorial; S7 on C8 equatorial; C4 on C13 equatorial,0.4
3,O1-C2-N3-C4 9°; C2-N3-C4-C5 -71°; O1-C2-N14-C15 152°; N3 on C4 equatorial; C9 on C8 equatorial; C12 on C13 equatorial; S7 on C8 equatorial; C4 on C13 equatorial,8.0
4,O1-C2-N3-C4 12°; C2-N3-C4-C5 75°; O1-C2-N14-C15 9°; N3 on C4 equatorial; C9 on C8 equatorial; C12 on C13 equatorial; S7 on C8 equatorial; C4 on C13 equatorial,16.6

## O=C(N[C@H]1CCS[C@H]2CCCC[C@@H]12)N1CCCOC1

conformer,shape,energy above the lowest (kJ/mol)
1,O1-C2-N3-C4 -128°; C2-N3-C4-C5 79°; O1-C2-N14-C15 -144°; N3 on C4 equatorial; C9 on C8 equatorial; C12 on C13 axial; S7 on C8 axial; C4 on C13 equatorial,0.0
2,O1-C2-N3-C4 -12°; C2-N3-C4-C5 162°; O1-C2-N14-C15 -9°; N3 on C4 equatorial; C9 on C8 equatorial; C12 on C13 axial; S7 on C8 axial; C4 on C13 equatorial,4.4
3,O1-C2-N3-C4 13°; C2-N3-C4-C5 74°; O1-C2-N14-C15 10°; N3 on C4 equatorial; C9 on C8 equatorial; C12 on C13 axial; S7 on C8 axial; C4 on C13 equatorial,6.3
4,O1-C2-N3-C4 9°; C2-N3-C4-C5 152°; O1-C2-N14-C15 9°; N3 on C4 equatorial; C9 on C8 equatorial; C12 on C13 axial; S7 on C8 axial; C4 on C13 equatorial,7.4
5,O1-C2-N3-C4 121°; C2-N3-C4-C5 -180°; O1-C2-N14-C15 -15°; N3 on C4 equatorial; C9 on C8 equatorial; C12 on C13 axial; S7 on C8 axial; C4 on C13 equatorial,10.9

## O=C(N[C@H]1CCS[C@@H]2CCCC[C@@H]21)N1CCCOC1

conformer,shape,energy above the lowest (kJ/mol)
1,O1-C2-N3-C4 10°; C2-N3-C4-C5 75°; O1-C2-N14-C15 156°,0.0
2,O1-C2-N3-C4 8°; C2-N3-C4-C5 -70°; O1-C2-N14-C15 158°,4.9
3,O1-C2-N3-C4 -10°; C2-N3-C4-C5 161°; O1-C2-N14-C15 -153°,9.6
4,O1-C2-N3-C4 9°; C2-N3-C4-C5 155°; O1-C2-N14-C15 153°,9.9

## NN[C@]12CC[C@H]1[C@H](C(F)(F)F)[C@@H](OC(=O)c1cccnn1)CN2

conformer,shape,energy above the lowest (kJ/mol)
1,H24-N1-N2-C3 -77°; N1-N2-C3-C4 -64°; C6-C7-C8-F9 59°; C7-C12-O13-C14 -154°; C12-O13-C14-O15 1°,0.0
2,H24-N1-N2-C3 -73°; N1-N2-C3-C4 -74°; C6-C7-C8-F9 180°; C7-C12-O13-C14 -155°; C12-O13-C14-O15 0°,0.3
3,H24-N1-N2-C3 -154°; N1-N2-C3-C4 -67°; C6-C7-C8-F9 47°; C7-C12-O13-C14 -159°; C12-O13-C14-O15 0°,4.1
4,H24-N1-N2-C3 89°; N1-N2-C3-C4 -68°; C6-C7-C8-F9 166°; C7-C12-O13-C14 -161°; C12-O13-C14-O15 -4°,5.9
5,H24-N1-N2-C3 -94°; N1-N2-C3-C4 48°; C6-C7-C8-F9 53°; C7-C12-O13-C14 -158°; C12-O13-C14-O15 1°,9.5

## NN[C@]12CC[C@H]1[C@@H](C(F)(F)F)[C@@H](OC(=O)c1cccnn1)CN2

conformer,shape,energy above the lowest (kJ/mol)
1,H24-N1-N2-C3 -91°; N1-N2-C3-C4 46°; C6-C7-C8-F9 58°; C7-C12-O13-C14 -155°; C12-O13-C14-O15 6°; N2 on C3 axial; C4 on C3 axial; C5 on C6 axial; C8 on C7 equatorial; O13 on C12 axial,0.0
2,H24-N1-N2-C3 88°; N1-N2-C3-C4 -78°; C6-C7-C8-F9 177°; C7-C12-O13-C14 -155°; C12-O13-C14-O15 4°; N2 on C3 axial; C4 on C3 axial; C5 on C6 axial; C8 on C7 equatorial; O13 on C12 axial; hydrogen bond N1-H···N23 2.28 Å,1.7
3,H24-N1-N2-C3 87°; N1-N2-C3-C4 -67°; C6-C7-C8-F9 55°; C7-C12-O13-C14 -160°; C12-O13-C14-O15 -3°; N2 on C3 axial; C4 on C3 axial; C5 on C6 axial; C8 on C7 equatorial; O13 on C12 axial,12.1
4,H24-N1-N2-C3 -88°; N1-N2-C3-C4 -61°; C6-C7-C8-F9 -64°; C7-C12-O13-C14 -161°; C12-O13-C14-O15 -3°; N2 on C3 axial; C4 on C3 axial; C5 on C6 axial; C8 on C7 equatorial; O13 on C12 axial,16.1
5,H24-N1-N2-C3 96°; N1-N2-C3-C4 61°; C6-C7-C8-F9 55°; C7-C12-O13-C14 -160°; C12-O13-C14-O15 -2°; N2 on C3 axial; C4 on C3 axial; C5 on C6 axial; C8 on C7 equatorial; O13 on C12 axial,21.2

## NN[C@]12CC[C@@H]1[C@H](C(F)(F)F)[C@H](OC(=O)c1cccnn1)CN2

conformer,shape,energy above the lowest (kJ/mol)
1,H24-N1-N2-C3 -122°; N1-N2-C3-C4 -87°; C6-C7-C8-F9 -175°; C7-C12-O13-C14 157°; C12-O13-C14-O15 -10°,0.0
2,H24-N1-N2-C3 -30°; N1-N2-C3-C4 -81°; C6-C7-C8-F9 161°; C7-C12-O13-C14 76°; C12-O13-C14-O15 0°; N2 on C3 axial; C4 on C3 equatorial; C5 on C6 equatorial; C8 on C7 axial; O13 on C12 equatorial,6.9
3,H24-N1-N2-C3 88°; N1-N2-C3-C4 -72°; C6-C7-C8-F9 -87°; C7-C12-O13-C14 76°; C12-O13-C14-O15 3°; N2 on C3 axial; C4 on C3 equatorial; C5 on C6 equatorial; C8 on C7 axial; O13 on C12 equatorial,12.5
4,H24-N1-N2-C3 146°; N1-N2-C3-C4 -80°; C6-C7-C8-F9 39°; C7-C12-O13-C14 149°; C12-O13-C14-O15 -1°; N2 on C3 axial; C4 on C3 equatorial; C5 on C6 equatorial; C8 on C7 axial; O13 on C12 equatorial,14.3